**Electron affinities of radicals, calculated (gas phase, 298.15 K, ±0.02 eV)**

radical,anion,electron affinity (eV)
O=NCC[CH]C(=O)O,O=NCC[CH-]C(=O)O,2.062
[O]C(=O)CCCN=O,O=NCCCC(=O)[O-],3.715
C=CC[N]C(=O)OCN,C=CC[N-]C(=O)OCN,2.766
C=CC(C[NH])OC=N,C=CC(C[NH-])OC=N,1.379
[O]CCc1cc([SiH3])on1,[O-]CCc1cc([SiH3])on1,2.375